## Computed geometry (gas phase, Å, at the energy minimum)

16
C6H9F
H 1.3858 -0.2618 -1.6171
C -0.0398 -0.0007 -0.0069
H -1.5207 0.7281 1.3883
C -0.7853 -1.3008 -0.3182
H 2.6084 -0.6157 2.5540
H -1.5259 -1.1216 -1.0951
H -1.2905 -1.6662 0.5737
H -0.4943 1.9972 0.7126
C 0.9934 -0.2442 1.0066
C 1.8565 -0.4392 1.8256
H 1.2235 1.4194 -1.0462
C -1.0172 1.0693 0.4858
H -1.7636 1.2641 -0.2819
C 0.6892 0.4931 -1.2542
F -0.2254 0.7483 -2.2652
H -0.0942 -2.0692 -0.6617

Structure: C#CC(C)(C)CF

24
C8H15N
C 1.6784 0.8592 -0.6208
H -2.2398 2.1034 0.5429
C 1.3479 -2.6352 -0.5131
H 1.1825 0.8144 -1.5867
C -0.4194 0.2439 0.6470
H 1.4768 -3.6318 -0.8553
H -3.0740 0.5358 0.5239
H 2.7361 0.6344 -0.7519
H 1.3231 -0.7007 2.4483
C 1.7979 -0.0569 1.7083
H -3.0321 1.5448 -0.9345
C 1.1872 -1.5000 -0.1373
H -2.1384 -0.1733 -2.1961
H -0.5915 -0.9232 -1.7926
N -1.2127 0.6183 -0.5103
H 1.7940 0.9678 2.0805
H 2.8298 -0.3807 1.5855
H -0.8879 -0.5820 1.2096
H -2.0298 -1.3180 -0.8408
C -2.4542 1.2279 -0.0680
H 1.5781 1.8750 -0.2378
C 1.0519 -0.1254 0.3680
C -1.5059 -0.5110 -1.3767
H -0.3983 1.1134 1.3079

Structure: C#CC(C)(C)CN(C)C

23
C8H13NO
C 1.1302 0.0701 1.9079
H -1.7947 1.1673 -2.6739
O 0.8968 1.2110 2.2675
H 1.2425 -1.2764 0.3752
C -0.6556 -1.0300 -1.5553
H 0.6618 -1.0701 3.6350
H 1.5331 0.5319 -1.2591
H 1.5718 -2.0002 2.4262
H -1.6420 1.5771 0.3850
C 0.7905 0.6066 -0.4635
C -1.6848 0.5554 0.0094
H 2.3771 -0.7621 3.4084
H 0.8223 1.6103 -0.0438
H -0.0563 1.2003 -2.9806
H -2.6709 0.3709 -0.4138
H -0.7772 2.3519 -1.8436
C -0.6681 -2.1719 -1.9456
C -0.6066 0.3517 -1.0569
H -0.7024 -3.1704 -2.3048
C 1.4556 -1.0249 2.8937
N 1.1357 -0.3037 0.6000
C -0.8208 1.3277 -2.2152
H -1.5380 -0.1227 0.8478

Structure: C#CC(C)(C)CNC(C)=O

22
C8H12O2
H -2.4414 1.5898 -0.3260
H 0.5785 -1.4490 -0.7136
C -2.5642 -1.4365 -2.2085
H -1.0796 1.5808 0.8061
C -0.1229 1.0203 -1.7065
O 1.8550 -1.9389 1.4869
H -2.3139 0.3127 0.8867
C 1.8013 -0.7371 1.4855
C -1.7437 0.9532 0.2150
C 2.6964 0.1799 2.2642
H -0.5563 -1.4953 0.6404
H 0.4673 0.4268 -2.4034
H 3.2305 0.8368 1.5810
C -1.8287 -0.7336 -1.5616
C -0.9263 0.1128 -0.7701
C 0.0065 -0.8355 -0.0187
O 0.9059 -0.0370 0.7624
H -0.7950 1.6552 -2.2807
H 2.0984 0.8045 2.9246
H -3.2146 -2.0512 -2.7792
H 0.5476 1.6507 -1.1256
H 3.3994 -0.4095 2.8412

Structure: C#CC(C)(C)COC(C)=O

17
C6H10S
C -0.8908 0.2620 1.0003
C -1.5341 0.5063 1.9911
S 2.2693 -0.2068 1.3721
H 1.3030 1.5936 0.1168
C -0.0949 -0.0250 -0.2003
H -2.1091 0.7163 2.8585
H -1.1048 -1.8845 -0.6368
H 0.3405 -2.0736 0.3671
C -0.0887 -1.5303 -0.4709
C -0.7071 0.7131 -1.3965
C 1.3329 0.5116 0.0004
H 0.5030 -1.7398 -1.3631
H -0.7112 1.7893 -1.2301
H -1.7330 0.3867 -1.5583
H -0.1297 0.4987 -2.2964
H 1.9205 0.2868 -0.8909
H 1.4342 0.1959 2.3370

Structure: C#CC(C)(C)CS

21
C8H12O
C -0.8958 -0.1876 -1.2098
H 1.7761 0.9269 0.6980
C 0.2726 -1.4255 0.6414
O -1.4283 0.1051 2.0430
H -1.1427 0.7829 -1.6381
H 2.3184 -3.4767 -1.7053
H 0.8106 -1.3061 1.5828
C -1.1535 2.1745 0.9240
H -1.9947 2.4832 1.5364
C -0.9327 0.6915 1.1051
H -0.6500 -1.9522 0.8820
C 1.7356 -2.8875 -1.0420
H 0.9777 1.7194 -0.6666
C -0.0709 -0.0384 0.0733
C 1.2038 0.7549 -0.2147
H -0.3210 -0.7471 -1.9468
H -1.8230 -0.7276 -1.0162
H -1.3264 2.4389 -0.1171
H -0.2613 2.7086 1.2525
C 1.0741 -2.2330 -0.2752
H 1.8314 0.1955 -0.9067

Structure: C#CCC(C)(C)C(C)=O